Computed conformers of C[Si](C)(C)c1[nH]c(/N=N/c2cnccn2)nc1/N=N/c1ccsc1 (gas phase, atoms numbered as in the SMILES, hydrogens last, ±0.4 kJ/mol):

| conformer | shape | relative energy (kJ/mol) |
| --- | --- | --- |
| 1 | C1-Si2-C5-N6 1°; N6-C7-N8-N9 0°; N8-N9-C10-C11 8°; N16-C17-N18-N19 -1°; N18-N19-C20-C21 -1° | 0.00 |
| 2 | C1-Si2-C5-N6 -1°; N6-C7-N8-N9 0°; N8-N9-C10-C11 12°; N16-C17-N18-N19 1°; N18-N19-C20-C21 -179° | 4.75 |
| 3 | C1-Si2-C5-N6 177°; N6-C7-N8-N9 0°; N8-N9-C10-C11 -16°; N16-C17-N18-N19 -1°; N18-N19-C20-C21 0° | 5.56 |
| 4 | C1-Si2-C5-N6 0°; N6-C7-N8-N9 -180°; N8-N9-C10-C11 179°; N16-C17-N18-N19 0°; N18-N19-C20-C21 0° | 14.59 |